**Isomers, calculated (isolated molecules, 298.15 K)**

C12H23N5O5S2 (±0.3 kcal/mol):

{"isomer": "CN(C)[C@@H]1CC[C@@H](NS(=O)(=O)c2nnc(O)n2CO)[C@H](CO)[C@H]1S", "delta_h_relative_to_the_lowest_isomer_listed_kcal_per_mol": 0.0}
{"isomer": "CN(C)[C@@H]1CC[C@@H](NS(=O)(=O)c2nnc(O)n2CO)[C@@H](CO)[C@H]1S", "delta_h_relative_to_the_lowest_isomer_listed_kcal_per_mol": 0.0}
{"isomer": "CN(C)[C@@H]1CC[C@@H](NS(=O)(=O)c2nnc(O)n2CO)[C@@H](CO)[C@@H]1S", "delta_h_relative_to_the_lowest_isomer_listed_kcal_per_mol": 1.7}
{"isomer": "CN(C)[C@@H]1CC[C@@H](NS(=O)(=O)c2nnc(O)n2CO)[C@H](CO)[C@@H]1S", "delta_h_relative_to_the_lowest_isomer_listed_kcal_per_mol": 4.1}

C14H24N2O3S (±0.9 kcal/mol):

{"isomer": "COC(=O)[C@@H]1C[C@@H]2C[C@]3(N)CCCS[C@H]3CCN[C@@H]2O1", "delta_h_relative_to_the_lowest_isomer_listed_kcal_per_mol": 0.0}
{"isomer": "CC(C)(C)[C@@H]1CC[C@@H](S(N)(=O)=O)[C@H](Cc2cnoc2)C1", "delta_h_relative_to_the_lowest_isomer_listed_kcal_per_mol": 19.3}
{"isomer": "NN[C@@H]1[C@H](C=O)[C@H]1O[C@@H]1CC[C@H]2CCS[C@@H](CO)[C@@H]2C1", "delta_h_relative_to_the_lowest_isomer_listed_kcal_per_mol": 48.7}
{"isomer": "COC(=O)[C@H]1C[C@H](NC(C)=O)S[C@H](NCC2CCC2)C1", "delta_h_relative_to_the_lowest_isomer_listed_kcal_per_mol": 0.3}

C5H7FO3S (±0.5 kcal/mol):

{"isomer": "O=C(O)CC(=S)OCCF", "delta_h_relative_to_the_lowest_isomer_listed_kcal_per_mol": 5.6}
{"isomer": "O=C(O)COC(=S)CCF", "delta_h_relative_to_the_lowest_isomer_listed_kcal_per_mol": 6.3}
{"isomer": "CSCC(=O)OC(=O)CF", "delta_h_relative_to_the_lowest_isomer_listed_kcal_per_mol": 4.9}
{"isomer": "CC(=O)OCOC(=S)CF", "delta_h_relative_to_the_lowest_isomer_listed_kcal_per_mol": 14.3}
{"isomer": "C[S@@](=O)C(=O)/C=C\\[C@H](O)F", "delta_h_relative_to_the_lowest_isomer_listed_kcal_per_mol": 37.5}
{"isomer": "O=C(O)CCC(=S)OCF", "delta_h_relative_to_the_lowest_isomer_listed_kcal_per_mol": 0.0}
{"isomer": "C[S@@](=O)C(=O)CC(=O)CF", "delta_h_relative_to_the_lowest_isomer_listed_kcal_per_mol": 32.5}

C11H12O3 (±0.2 kcal/mol):

{"isomer": "COC(=O)c1cccc(/C=C/CO)c1", "delta_h_relative_to_the_lowest_isomer_listed_kcal_per_mol": 0.0}
{"isomer": "COC(=O)c1cccc(/C=C\\CO)c1", "delta_h_relative_to_the_lowest_isomer_listed_kcal_per_mol": 2.1}

C12H22O (±0.2 kcal/mol):

{"isomer": "CC[C@@H]1CCC(=O)[C@H](C(C)(C)C)C1", "delta_h_relative_to_the_lowest_isomer_listed_kcal_per_mol": 0.0}
{"isomer": "CC[C@@H]1CCC(=O)[C@@H](C(C)(C)C)C1", "delta_h_relative_to_the_lowest_isomer_listed_kcal_per_mol": 1.2}

C6H14NO2P (±0.5 kcal/mol):

{"isomer": "CO[C@@H]1NC[C@H](P(C)C)O1", "delta_h_relative_to_the_lowest_isomer_listed_kcal_per_mol": 33.1}
{"isomer": "CP(C)C[C@@H](CCO)N=O", "delta_h_relative_to_the_lowest_isomer_listed_kcal_per_mol": 71.0}
{"isomer": "CP(C)CC(=N)OCCO", "delta_h_relative_to_the_lowest_isomer_listed_kcal_per_mol": 23.0}
{"isomer": "CC(=O)N[C@@H](O)CP(C)C", "delta_h_relative_to_the_lowest_isomer_listed_kcal_per_mol": 0.0}
{"isomer": "COCN(C=O)CP(C)C", "delta_h_relative_to_the_lowest_isomer_listed_kcal_per_mol": 25.5}

C7H12O2 (±0.19 kcal/mol):

{"isomer": "C=C(/C=C/CCO)OC", "delta_h_relative_to_the_lowest_isomer_listed_kcal_per_mol": 0.0}
{"isomer": "C=C(/C=C\\CCO)OC", "delta_h_relative_to_the_lowest_isomer_listed_kcal_per_mol": 2.7}

C6H6F2O (±0.19 kcal/mol):

{"isomer": "CC#C[C@@H]1O[C@@H]1C(F)F", "delta_h_relative_to_the_lowest_isomer_listed_kcal_per_mol": 0.0}
{"isomer": "CC#C[C@@H]1O[C@H]1C(F)F", "delta_h_relative_to_the_lowest_isomer_listed_kcal_per_mol": 0.7}